Enthalpies of isomers of C10H11NO4, calculated (isolated molecules, 298.15 K, from a machine-learned potential, ±1 kJ/mol)

| isomer | enthalpy above the lowest of these (kJ/mol) |
| --- | --- |
| CC(=O)N/C=C\C(=O)OCc1ccco1 | 0 |
| CC(=O)N/C=C/C(=O)OCc1ccco1 | 22 |